Conformers (computed, gas phase, atoms numbered as in the SMILES, hydrogens last, ±0.4 kJ/mol):

**C#Cc1nccc(S(=O)(=O)COCC)c1OC1(C=C)CC1**

| conformer | shape | relative energy (kJ/mol) |
| --- | --- | --- |
| 1 | C6-C7-S8-O9 -5°; C7-S8-C11-O12 58°; S8-C11-O12-C13 88°; C11-O12-C13-C14 180°; C7-C15-O16-C17 119° | 0.00 |
| 2 | C6-C7-S8-O9 -142°; C7-S8-C11-O12 53°; S8-C11-O12-C13 83°; C11-O12-C13-C14 179°; C7-C15-O16-C17 -115° | 5.17 |
| 3 | C6-C7-S8-O9 -3°; C7-S8-C11-O12 58°; S8-C11-O12-C13 89°; C11-O12-C13-C14 80°; C7-C15-O16-C17 114° | 11.49 |
| 4 | C6-C7-S8-O9 6°; C7-S8-C11-O12 168°; S8-C11-O12-C13 74°; C11-O12-C13-C14 168°; C7-C15-O16-C17 -131° | 12.87 |

**COC(=O)[C@@H](N[C@]1(OC)CCSCS1)S(=O)(=O)Nc1cnnnc1**

| conformer | shape | relative energy (kJ/mol) |
| --- | --- | --- |
| 1 | C1-O2-C3-O4 2°; O2-C3-C5-N6 -8°; C3-C5-N6-C7 -122°; C5-N6-C7-O8 49°; N6-C7-O8-C9 63°; N6 on C7 equatorial; O8 on C7 axial | 0.00 |
| 2 | C1-O2-C3-O4 1°; O2-C3-C5-N6 -27°; C3-C5-N6-C7 -99°; C5-N6-C7-O8 -60°; N6-C7-O8-C9 -174°; N6 on C7 axial; O8 on C7 equatorial | 3.97 |
| 3 | C1-O2-C3-O4 -8°; O2-C3-C5-N6 -56°; C3-C5-N6-C7 -70°; C5-N6-C7-O8 -44°; N6-C7-O8-C9 -173°; N6 on C7 axial; O8 on C7 equatorial | 6.60 |
| 4 | C1-O2-C3-O4 2°; O2-C3-C5-N6 -4°; C3-C5-N6-C7 -106°; C5-N6-C7-O8 179°; N6-C7-O8-C9 67° | 19.56 |